# Conformers, computed (gas phase, atoms numbered as in the SMILES, hydrogens last, ±0.4 kJ/mol)

## COC/C=C/C=C/C=C/[SiH3]

{"conformer": "1", "shape": "C1-O2-C3-C4 -180°; O2-C3-C4-C5 0°; C4-C5-C6-C7 180°; C6-C7-C8-C9 180°", "relative_energy_kj_per_mol": 0.00}
{"conformer": "2", "shape": "C1-O2-C3-C4 -70°; O2-C3-C4-C5 123°; C4-C5-C6-C7 -180°; C6-C7-C8-C9 -180°", "relative_energy_kj_per_mol": 0.26}
{"conformer": "3", "shape": "C1-O2-C3-C4 -178°; O2-C3-C4-C5 -126°; C4-C5-C6-C7 180°; C6-C7-C8-C9 -180°", "relative_energy_kj_per_mol": 1.55}
{"conformer": "4", "shape": "C1-O2-C3-C4 -81°; O2-C3-C4-C5 -10°; C4-C5-C6-C7 -180°; C6-C7-C8-C9 -180°", "relative_energy_kj_per_mol": 2.56}

## COC/C=C/C=C/C=C\[SiH3]

{"conformer": "1", "shape": "C1-O2-C3-C4 -70°; O2-C3-C4-C5 123°; C4-C5-C6-C7 180°; C6-C7-C8-C9 178°", "relative_energy_kj_per_mol": 0.00}
{"conformer": "2", "shape": "C1-O2-C3-C4 176°; O2-C3-C4-C5 126°; C4-C5-C6-C7 -180°; C6-C7-C8-C9 -179°", "relative_energy_kj_per_mol": 1.33}
{"conformer": "3", "shape": "C1-O2-C3-C4 -81°; O2-C3-C4-C5 -10°; C4-C5-C6-C7 180°; C6-C7-C8-C9 -180°", "relative_energy_kj_per_mol": 2.44}
{"conformer": "4", "shape": "C1-O2-C3-C4 73°; O2-C3-C4-C5 116°; C4-C5-C6-C7 -180°; C6-C7-C8-C9 179°", "relative_energy_kj_per_mol": 6.30}
{"conformer": "5", "shape": "C1-O2-C3-C4 176°; O2-C3-C4-C5 125°; C4-C5-C6-C7 -28°; C6-C7-C8-C9 178°", "relative_energy_kj_per_mol": 13.78}

## COC/C=C/C=C\C=C/[SiH3]

{"conformer": "1", "shape": "C1-O2-C3-C4 -180°; O2-C3-C4-C5 0°; C4-C5-C6-C7 -180°; C6-C7-C8-C9 -179°", "relative_energy_kj_per_mol": 0.00}
{"conformer": "2", "shape": "C1-O2-C3-C4 -178°; O2-C3-C4-C5 -126°; C4-C5-C6-C7 180°; C6-C7-C8-C9 -179°", "relative_energy_kj_per_mol": 2.34}
{"conformer": "3", "shape": "C1-O2-C3-C4 81°; O2-C3-C4-C5 10°; C4-C5-C6-C7 180°; C6-C7-C8-C9 -179°", "relative_energy_kj_per_mol": 2.73}
{"conformer": "4", "shape": "C1-O2-C3-C4 -76°; O2-C3-C4-C5 -120°; C4-C5-C6-C7 179°; C6-C7-C8-C9 -179°", "relative_energy_kj_per_mol": 7.34}
{"conformer": "5", "shape": "C1-O2-C3-C4 179°; O2-C3-C4-C5 -1°; C4-C5-C6-C7 -42°; C6-C7-C8-C9 172°", "relative_energy_kj_per_mol": 13.33}

## COC/C=C/C=C\C=C\[SiH3]

{"conformer": "1", "shape": "C1-O2-C3-C4 180°; O2-C3-C4-C5 0°; C4-C5-C6-C7 -180°; C6-C7-C8-C9 180°", "relative_energy_kj_per_mol": 0.00}
{"conformer": "2", "shape": "C1-O2-C3-C4 -70°; O2-C3-C4-C5 123°; C4-C5-C6-C7 -180°; C6-C7-C8-C9 -180°", "relative_energy_kj_per_mol": 0.88}
{"conformer": "3", "shape": "C1-O2-C3-C4 -176°; O2-C3-C4-C5 -127°; C4-C5-C6-C7 180°; C6-C7-C8-C9 179°", "relative_energy_kj_per_mol": 2.16}
{"conformer": "4", "shape": "C1-O2-C3-C4 81°; O2-C3-C4-C5 10°; C4-C5-C6-C7 180°; C6-C7-C8-C9 179°", "relative_energy_kj_per_mol": 2.70}
{"conformer": "5", "shape": "C1-O2-C3-C4 -78°; O2-C3-C4-C5 -121°; C4-C5-C6-C7 178°; C6-C7-C8-C9 180°", "relative_energy_kj_per_mol": 7.34}

## N[C@H]1C=C1c1cccs1

{"conformer": "1", "shape": "H10-N1-C2-C3 94°; C3-C4-C5-C6 175°", "relative_energy_kj_per_mol": 0.00}
{"conformer": "2", "shape": "H10-N1-C2-C3 -35°; C3-C4-C5-C6 -179°", "relative_energy_kj_per_mol": 0.76}
{"conformer": "3", "shape": "H10-N1-C2-C3 -36°; C3-C4-C5-C6 -2°", "relative_energy_kj_per_mol": 3.08}
{"conformer": "4", "shape": "H10-N1-C2-C3 91°; C3-C4-C5-C6 0°", "relative_energy_kj_per_mol": 5.46}

## CC(C)(C)[C@]12CCO[C@H]1[C@H]([C@@H](NC1CCCC1)S(N)(=O)=O)CC2

{"conformer": "1", "shape": "C1-C2-C5-C6 61°; C9-C10-C11-N12 -47°; C10-C11-N12-C13 -144°; C11-N12-C13-C14 -175°; C10-C11-S18-N19 -70°; hydrogen bond N19-H···O8 1.96 Å", "relative_energy_kj_per_mol": 0.00}
{"conformer": "2", "shape": "C1-C2-C5-C6 -178°; C9-C10-C11-N12 60°; C10-C11-N12-C13 -138°; C11-N12-C13-C14 67°; C10-C11-S18-N19 -62°; hydrogen bond N12-H···O8 2.17 Å", "relative_energy_kj_per_mol": 4.35}
{"conformer": "3", "shape": "C1-C2-C5-C6 -178°; C9-C10-C11-N12 -47°; C10-C11-N12-C13 -154°; C11-N12-C13-C14 -124°; C10-C11-S18-N19 -70°; hydrogen bond N19-H···O8 1.96 Å", "relative_energy_kj_per_mol": 5.36}
{"conformer": "4", "shape": "C1-C2-C5-C6 -64°; C9-C10-C11-N12 61°; C10-C11-N12-C13 -130°; C11-N12-C13-C14 -176°; C10-C11-S18-N19 -161°; hydrogen bond N12-H···O8 2.16 Å", "relative_energy_kj_per_mol": 13.79}
{"conformer": "5", "shape": "C1-C2-C5-C6 -66°; C9-C10-C11-N12 58°; C10-C11-N12-C13 -138°; C11-N12-C13-C14 -174°; C10-C11-S18-N19 -64°; hydrogen bond N12-H···O8 2.05 Å", "relative_energy_kj_per_mol": 13.99}